**Reaction enthalpies from bond strengths (computed, gas phase, 298.15 K, bond dissociation enthalpies in kcal/mol, machine-learned potential, ±0.5 kcal/mol)**

NCc1cc(C(N)=O)ccn1 + C -> CCc1cc(C(N)=O)ccn1 + N; broken C-N in NCc1cc(C(N)=O)ccn1 75.4, C-H in C 104.7; formed C-C in CCc1cc(C(N)=O)ccn1 79.1, N-H in N 107.2; ΔH 180.1 - 186.3 = -6.2 kcal/mol